# Conformers, computed (gas phase, atoms numbered as in the SMILES, hydrogens last, ±0.4 kJ/mol)

## NCc1nnc(/C(F)=N\[C@@H]2SC[C@H]2C(N)=O)[nH]1

| conformer | shape | relative energy (kJ/mol) |
| --- | --- | --- |
| 1 | H18-N1-C2-C3 160°; N1-C2-C3-N4 157°; N5-C6-C7-F8 163°; C7-N9-C10-S11 -151°; C12-C13-C14-N15 157°; hydrogen bond N15-H···N5 2.03 Å | 0.00 |
| 2 | H18-N1-C2-C3 161°; N1-C2-C3-N4 156°; N5-C6-C7-F8 161°; C7-N9-C10-S11 -136°; C12-C13-C14-N15 128°; hydrogen bond N15-H···N5 2.03 Å | 1.92 |
| 3 | H18-N1-C2-C3 163°; N1-C2-C3-N4 155°; N5-C6-C7-F8 158°; C7-N9-C10-S11 -47°; C12-C13-C14-N15 173° | 6.99 |
| 4 | H18-N1-C2-C3 -72°; N1-C2-C3-N4 140°; N5-C6-C7-F8 -37°; C7-N9-C10-S11 -132°; C12-C13-C14-N15 -57°; hydrogen bond N17-H···O16 1.82 Å | 9.79 |

## NCc1nnc(C(F)F)cc1CCO

| conformer | shape | relative energy (kJ/mol) |
| --- | --- | --- |
| 1 | H15-N1-C2-C3 178°; N1-C2-C3-N4 -83°; N5-C6-C7-F8 127°; C10-C11-C12-C13 96°; C11-C12-C13-O14 82°; hydrogen bond O14-H···N1 1.90 Å | 0.00 |
| 2 | H15-N1-C2-C3 -67°; N1-C2-C3-N4 88°; N5-C6-C7-F8 113°; C10-C11-C12-C13 -124°; C11-C12-C13-O14 38°; hydrogen bond O14-H···N1 2.03 Å | 7.66 |
| 3 | H15-N1-C2-C3 -67°; N1-C2-C3-N4 112°; N5-C6-C7-F8 128°; C10-C11-C12-C13 -76°; C11-C12-C13-O14 67° | 13.18 |
| 4 | H15-N1-C2-C3 -173°; N1-C2-C3-N4 -111°; N5-C6-C7-F8 -119°; C10-C11-C12-C13 78°; C11-C12-C13-O14 -177° | 16.31 |
| 5 | H15-N1-C2-C3 55°; N1-C2-C3-N4 0°; N5-C6-C7-F8 120°; C10-C11-C12-C13 82°; C11-C12-C13-O14 64° | 16.66 |

## NCc1nnc(Cc2ccccn2)[nH]1

| conformer | shape | relative energy (kJ/mol) |
| --- | --- | --- |
| 1 | H15-N1-C2-C3 -71°; N1-C2-C3-N4 143°; N5-C6-C7-C8 -129°; C6-C7-C8-C9 120° | 0.00 |
| 2 | H15-N1-C2-C3 71°; N1-C2-C3-N4 -147°; N5-C6-C7-C8 -133°; C6-C7-C8-C9 121° | 0.49 |
| 3 | H15-N1-C2-C3 55°; N1-C2-C3-N4 -5°; N5-C6-C7-C8 -135°; C6-C7-C8-C9 126°; hydrogen bond N14-H···N13 2.25 Å | 4.14 |